Computed electron affinities of radicals (gas phase, 298.15 K, ±0.02 eV)

radical            anion               electron affinity (eV)
C=CC(C)([NH])C#N   C=CC(C)([NH-])C#N   1.848
C=CCC(C)([NH])C#N  C=CCC(C)([NH-])C#N  1.808
CC#CC(C)([NH])C#N  CC#CC(C)([NH-])C#N  1.865